Calculated positions (Å), relaxed molecules. Atoms in the order of the SMILES, hydrogens last

COC[C@@H](O)[C@H](O)c1ccc(OC)cc1

C4 [C@@H]: H21, O5, C6 clockwise seen from C3
C6 [C@H]: H23, O7, C8 anticlockwise seen from C4

31
COC[C@@H](O)[C@H](O)c1ccc(OC)cc1
C -1.55 3.38 -0.97
O -1.47 2.09 -1.54
C -1.99 1.10 -0.67
C -1.96 -0.21 -1.42
O -2.73 -0.11 -2.61
C -0.55 -0.69 -1.77
O -0.66 -1.88 -2.52
C 0.28 -0.95 -0.55
C 1.18 0.00 -0.09
C 1.91 -0.19 1.09
C 1.73 -1.36 1.81
O 2.38 -1.66 2.97
C 3.30 -0.70 3.44
C 0.83 -2.33 1.36
C 0.11 -2.12 0.19
H -1.15 4.08 -1.69
H -0.98 3.43 -0.04
H -2.59 3.65 -0.75
H -3.03 1.35 -0.41
H -1.40 1.04 0.24
H -2.43 -0.98 -0.81
H -2.50 0.74 -3.01
H -0.07 0.10 -2.37
H -1.39 -1.74 -3.13
H 1.33 0.91 -0.66
H 2.61 0.57 1.41
H 3.71 -1.10 4.37
H 2.81 0.25 3.65
H 4.11 -0.55 2.73
H 0.71 -3.24 1.93
H -0.57 -2.88 -0.17

COc1ccc(CC(=O)C[S@@](C)=O)cc1

29
COc1ccc(CC(=O)C[S@@](C)=O)cc1
C -1.46 4.67 0.21
O -1.40 3.75 1.28
C -1.22 2.44 0.96
C -1.17 1.55 2.04
C -0.99 0.20 1.81
C -0.87 -0.30 0.51
C -0.65 -1.77 0.28
C 0.77 -2.22 0.55
O 1.03 -3.20 1.22
C 1.88 -1.43 -0.10
S 2.08 -1.84 -1.87
C 2.34 -3.60 -1.68
O 0.76 -1.67 -2.53
C -0.92 0.59 -0.55
C -1.10 1.96 -0.34
H -2.30 4.44 -0.46
H -0.54 4.67 -0.36
H -1.62 5.64 0.66
H -1.27 1.95 3.04
H -0.96 -0.48 2.65
H -0.84 -2.01 -0.77
H -1.30 -2.38 0.90
H 2.83 -1.65 0.38
H 1.69 -0.36 -0.09
H 2.47 -3.99 -2.69
H 1.48 -4.06 -1.20
H 3.24 -3.77 -1.09
H -0.81 0.22 -1.56
H -1.14 2.62 -1.19

[SiH3]/C=C\C=C\[SiH3]

C2=C3 Z: Si1 and C4 on the same side
C4=C5 E: C3 and Si6 on opposite sides

16
[SiH3]/C=C\C=C\[SiH3]
Si 0.61 -1.69 2.22
C 1.68 -0.42 1.38
C 1.34 0.36 0.34
C 0.05 0.33 -0.34
C -0.26 1.12 -1.38
Si -1.90 1.07 -2.24
H -0.79 -1.24 2.33
H 1.15 -1.92 3.58
H 0.63 -2.98 1.49
H 2.69 -0.29 1.77
H 2.05 1.07 -0.06
H -0.69 -0.37 0.04
H 0.51 1.81 -1.73
H -2.73 0.02 -1.61
H -2.60 2.37 -2.12
H -1.74 0.77 -3.67

CC(=O)Cc1cc(C2CC2)n[nH]1

24
CC(=O)Cc1cc(C2CC2)n[nH]1
C 2.64 -3.63 -0.68
C 1.40 -2.83 -0.36
O 0.29 -3.24 -0.63
C 1.63 -1.51 0.35
C 0.55 -0.50 0.24
C 0.61 0.88 0.35
C -0.73 1.31 0.22
C -1.23 2.70 0.25
C -2.35 3.10 -0.68
C -2.61 2.97 0.79
N -1.55 0.28 0.04
N -0.76 -0.80 0.07
H 3.16 -3.16 -1.51
H 2.36 -4.65 -0.94
H 3.32 -3.63 0.17
H 1.80 -1.78 1.40
H 2.57 -1.08 0.01
H 1.48 1.48 0.51
H -0.48 3.44 0.45
H -2.74 2.32 -1.31
H -2.32 4.09 -1.11
H -3.17 2.11 1.12
H -2.75 3.87 1.37
H -1.12 -1.72 -0.12

N#C[C@@H](CO)Cc1ccc([N+](=O)[O-])cc1

C3 [C@@H]: H16, C4, C6 clockwise seen from C2

25
N#C[C@@H](CO)Cc1ccc([N+](=O)[O-])cc1
N 1.01 -4.25 -1.99
C 0.87 -3.14 -1.69
C 0.61 -1.74 -1.32
C -0.63 -1.26 -2.08
O -1.80 -1.93 -1.67
C 0.46 -1.64 0.21
C 0.27 -0.21 0.65
C -1.01 0.31 0.84
C -1.19 1.63 1.21
C -0.07 2.42 1.40
N -0.25 3.82 1.80
O 0.75 4.50 1.96
O -1.40 4.23 1.94
C 1.22 1.94 1.23
C 1.38 0.61 0.85
H 1.47 -1.14 -1.65
H -0.46 -1.35 -3.15
H -0.79 -0.20 -1.85
H -1.77 -2.83 -2.02
H 1.35 -2.06 0.68
H -0.40 -2.24 0.50
H -1.87 -0.33 0.67
H -2.17 2.05 1.36
H 2.06 2.59 1.39
H 2.37 0.22 0.72

CC(=O)N[C@@H](N)C(=O)NCCO

C5 [C@@H]: H17, N6, C7 clockwise seen from N4

25
CC(=O)N[C@@H](N)C(=O)NCCO
C -0.34 -1.48 4.08
C 0.17 -0.40 3.16
O 0.68 0.63 3.57
N 0.08 -0.67 1.83
C 0.44 0.35 0.87
N 1.84 0.69 0.81
C -0.08 -0.13 -0.49
O -0.99 -0.94 -0.58
N 0.54 0.44 -1.54
C 0.16 0.14 -2.90
C -1.05 0.94 -3.34
O -1.31 0.60 -4.69
H 0.50 -2.06 4.44
H -1.04 -2.15 3.59
H -0.82 -1.00 4.93
H -0.53 -1.39 1.48
H -0.10 1.27 1.12
H 2.09 1.12 1.69
H 2.39 -0.15 0.73
H 1.31 1.05 -1.33
H -0.07 -0.92 -2.98
H 1.00 0.36 -3.56
H -1.90 0.69 -2.69
H -0.84 2.01 -3.23
H -2.13 1.01 -4.96